A distorted molecule: calculated positions (Å) and forces (eV/Å, ±0.009); atoms in the order of the SMILES, hydrogens last

CC(=O)c1ccc(Cl)o1

Energy above the relaxed shape: 0.455 eV

atom x y z Fx Fy Fz
C1 -0.102 0.868 2.188 0.003 0.002 -0.005
C2 -0.976 0.281 1.115 -0.194 -0.070 -0.081
O3 -2.174 0.125 1.246 0.046 0.016 0.015
C4 -0.330 -0.115 -0.141 1.641 1.149 2.142
C5 -0.725 -0.637 -1.267 -7.764 -2.124 -1.939
C6 0.273 -0.830 -2.172 2.196 0.014 -0.898
C7 1.353 -0.369 -1.490 0.669 0.166 0.132
Cl8 2.987 -0.260 -1.918 0.044 0.012 0.010
O9 1.026 0.071 -0.261 0.879 0.224 0.174
H10 0.675 0.159 2.469 0.007 -0.002 0.000
H11 -0.718 1.112 3.048 0.006 -0.013 -0.027
H12 0.398 1.762 1.818 0.010 0.004 -0.004
H13 -1.862 -0.908 -1.452 2.604 0.627 0.435
H14 0.276 -1.232 -3.168 -0.145 -0.004 0.048

Bond to hydrogen, length, relaxed length, force on H away from its neighbour:
C1–H10 1.089 1.089 0.006
C1–H11 1.086 1.086 -0.028
C1–H12 1.089 1.089 0.009
C5–H13 1.183 1.076 -2.713
C6–H14 1.074 1.074 -0.043